# Computed reaction enthalpies from bond strengths (isolated molecules, 298.15 K, bond dissociation enthalpies in kJ/mol, ±1.9 kJ/mol)

CB(C)CCCO + ammonia (N) -> CB(C)CN + ethanol (CCO); broken C-C in CB(C)CCCO 361, N-H in ammonia (N) 449; formed C-N in CB(C)CN 323, C-H in ethanol (CCO) 426; ΔH 810 - 749 = 61 kJ/mol

CB(C)C[N+](=O)[O-] + methane (C) -> CC[N+](=O)[O-] + CBC; broken C-B in CB(C)C[N+](=O)[O-] 440, C-H in methane (C) 438; formed C-C in CC[N+](=O)[O-] 381, B-H in CBC 434; ΔH 878 - 815 = 63 kJ/mol